Electron affinities of radicals (calculated, isolated molecules, 298.15 K, from a machine-learned potential, ±0.6 kcal/mol)

radical: anion | electron affinity (kcal/mol)
- [CH2]S(=O)CC(Cl)CCl: [CH2-]S(=O)CC(Cl)CCl | 52.4
- [O]N=Cc1cccc(CCc2ccc[nH]2)c1: [O-]N=Cc1cccc(CCc2ccc[nH]2)c1 | 53.0
- ON=Cc1cccc(CCC2=CC=C[N]2)c1: ON=Cc1cccc(CCc2ccc[n-]2)c1 | 54.5
- CS(=O)(=O)N1CC(Cc2ccccc2)[CH]C1=O: CS(=O)(=O)N1CC(Cc2ccccc2)[CH-]C1=O | 54.6
- [CH2]S(=O)(=O)N1CC(Cc2ccccc2)CC1=O: [CH2-]S(=O)(=O)N1CC(Cc2ccccc2)CC1=O | 60.8